# Acidities, calculated (gas phase, 298.15 K, machine-learned potential, ±0.4 kcal/mol)

## C=CSC(S)C=C

ion formed	atom	deprotonation enthalpy (kcal/mol)
C=CSC([S-])C=C	S	339.5

## Sc1nc(Cl)co1

ion formed	atom	deprotonation enthalpy (kcal/mol)
[S-]c1nc(Cl)co1	S	324.4

## Cc1csc(N)n1

ion formed	atom	deprotonation enthalpy (kcal/mol)
Cc1csc([NH-])n1	N	354.6

## OCN1CCN(F)CC1

ion formed	atom	deprotonation enthalpy (kcal/mol)
[O-]CN1CCN(F)CC1	O	364.0

## CC#CC(=O)C1CO1

ion formed	atom	deprotonation enthalpy (kcal/mol)
CC#CC(=O)[C-]1CO1	C	372.5

## SC1CCCCN1

ion formed	atom	deprotonation enthalpy (kcal/mol)
[S-]C1CCCCN1	S	350.5